A distorted molecule, calculated positions (Å) and forces (meV/Å, ±9). Atoms in the order of the SMILES, hydrogens last

**O=C(CC(F)F)SCC(F)(F)F**

Energy above the relaxed shape: 6051 meV

{"atoms": ["O", "C", "C", "C", "F", "F", "S", "C", "C", "F", "F", "F", "H", "H", "H", "H", "H"],
 "positions": [[0.504, 0.694, -0.89], [-0.38, 0.293, -0.363], [-1.886, 0.86, -0.227], [-2.342, 1.146, -1.806], [-2.522, 0.223, -2.476], [-3.42, 1.923, -1.612], [-0.256, -0.921, 0.862], [1.5, -1.48, 0.683], [2.479, -0.882, 1.669], [3.48, -1.247, 1.474], [2.089, -1.314, 2.918], [2.05, 0.419, 1.826], [-2.523, 0.186, 0.075], [-1.664, 1.866, 0.297], [-1.622, 2.0, -2.193], [1.709, -2.527, 0.444], [1.846, -1.117, -0.367]],
 "forces": [[7814.0, 4495.0, -6383.0], [-9039.0, -3010.0, 6305.0], [5732.0, 4333.0, -5282.0], [5411.0, 12548.0, 9428.0], [-2083.0, -9678.0, -6860.0], [-2683.0, 326.0, -341.0], [957.0, -2772.0, 1099.0], [-368.0, 1072.0, -3510.0], [-22996.0, 4174.0, 4453.0], [20877.0, -4262.0, -3631.0], [161.0, -935.0, 1099.0], [2579.0, 944.0, -1017.0], [-3224.0, -3203.0, 2564.0], [-1225.0, -1753.0, -707.0], [-503.0, -2291.0, 43.0], [-698.0, -253.0, 1157.0], [-711.0, 268.0, 1584.0]]}

Bond to hydrogen, length, relaxed length, force on H away from its neighbour:
C3–H13 0.975 1.090 5113
C3–H14 1.156 1.090 -2082
C4–H15 1.182 1.086 -1975
C8–H16 1.094 1.086 -144
C8–H17 1.164 1.090 -1557